Conformers, calculated (isolated molecules, atoms numbered as in the SMILES, hydrogens last, from a machine-learned potential, ±0.1 kcal/mol)

CC(C)[C@@H]1CO[C@@H](N(C)C)C1:

conformer	shape	ΔE (kcal/mol)
1	C1-C2-C4-C5 176°; O6-C7-N8-C9 -64°	0.00
2	C1-C2-C4-C5 -62°; O6-C7-N8-C9 -173°	1.25
3	C1-C2-C4-C5 62°; O6-C7-N8-C9 -71°	1.46
4	C1-C2-C4-C5 -176°; O6-C7-N8-C9 -64°	1.82
5	C1-C2-C4-C5 -67°; O6-C7-N8-C9 61°	2.02

CC(C)[C@@H]1CO[C@H](N(C)C)C1:

conformer	shape	ΔE (kcal/mol)
1	C1-C2-C4-C5 177°; O6-C7-N8-C9 -55°	0.00
2	C1-C2-C4-C5 178°; O6-C7-N8-C9 56°	0.74
3	C1-C2-C4-C5 64°; O6-C7-N8-C9 -54°	1.58
4	C1-C2-C4-C5 -64°; O6-C7-N8-C9 71°	1.76
5	C1-C2-C4-C5 51°; O6-C7-N8-C9 56°	2.92

CC(C)[C@@H]1SCC[C@H](/C=N/C2CCCC2)S1:

conformer	shape	ΔE (kcal/mol)
1	C1-C2-C4-S5 -167°; C7-C8-C9-N10 -2°; C9-N10-C11-C12 122°; C2 on C4 equatorial; C9 on C8 equatorial	0.00
2	C1-C2-C4-S5 59°; C7-C8-C9-N10 119°; C9-N10-C11-C12 125°; C2 on C4 equatorial; C9 on C8 equatorial	0.42
3	C1-C2-C4-S5 -67°; C7-C8-C9-N10 110°; C9-N10-C11-C12 -125°; C2 on C4 equatorial; C9 on C8 equatorial	0.42
4	C1-C2-C4-S5 -57°; C7-C8-C9-N10 -2°; C9-N10-C11-C12 122°; C2 on C4 equatorial; C9 on C8 equatorial	0.43
5	C1-C2-C4-S5 -59°; C7-C8-C9-N10 -3°; C9-N10-C11-C12 123°; C2 on C4 equatorial; C9 on C8 equatorial	0.44

Nc1ccc([C@@H](Br)CF)cc1:

conformer	shape	ΔE (kcal/mol)
1	H12-N1-C2-C3 156°; C4-C5-C6-Br7 113°; C5-C6-C8-F9 62°	0.00
2	H12-N1-C2-C3 25°; C4-C5-C6-Br7 122°; C5-C6-C8-F9 175°	0.50

CC(=O)Nc1ncc(-c2ccccc2)cn1:

conformer	shape	ΔE (kcal/mol)
1	C1-C2-N4-C5 -1°; C2-N4-C5-N6 1°; C7-C8-C9-C10 39°	0.00
2	C1-C2-N4-C5 178°; C2-N4-C5-N6 -11°; C7-C8-C9-C10 -38°	3.90

O=C(O[C@@H]1CCCCNC1)[C@@H]1C[C@@H]2C[C@@H]2OCN1:

conformer	shape	ΔE (kcal/mol)
1	O1-C2-O3-C4 -1°; C2-O3-C4-C5 -147°; O1-C2-C11-C12 96°	0.00
2	O1-C2-O3-C4 0°; C2-O3-C4-C5 -155°; O1-C2-C11-C12 137°	2.70
3	O1-C2-O3-C4 1°; C2-O3-C4-C5 -150°; O1-C2-C11-C12 -20°	3.16
4	O1-C2-O3-C4 4°; C2-O3-C4-C5 -155°; O1-C2-C11-C12 -30°	3.28
5	O1-C2-O3-C4 0°; C2-O3-C4-C5 -85°; O1-C2-C11-C12 -30°	3.34